**Proton affinities (calculated, isolated molecules, 298.15 K, ±2 kJ/mol)**

COC(=O)C1CCCC1C1CC1:

ion formed	atom	proton affinity (kJ/mol)
COC(=[OH+])C1CCCC1C1CC1	O	873
C[OH+]C(=O)C1CCCC1C1CC1	O	804

CC(=O)NCC=CN:

ion formed	atom	proton affinity (kJ/mol)
CC(=O)NCC=C[NH3+]	N	943
CC(=[OH+])NCC=CN	O	939

N#CC(N)(CBr)c1ccccc1:

ion formed	atom	proton affinity (kJ/mol)
N#CC([NH3+])(CBr)c1ccccc1	N	864
[NH+]#CC(N)(CBr)c1ccccc1	N	807